Computed conformers (gas phase, atoms numbered as in the SMILES, hydrogens last, ±0.1 kcal/mol):

**O=C(Nc1coc(B(O)OB(O)O)n1)c1c[nH]cn1**

conformer: shape | relative energy (kcal/mol)
1: O1-C2-N3-C4 1°; C2-N3-C4-C5 -1°; O6-C7-B8-O9 -1°; C7-B8-O9-H22 180°; C7-B8-O10-B11 0°; hydrogen bond O12-H···N14 1.80 Å | 0.00
2: O1-C2-N3-C4 1°; C2-N3-C4-C5 -2°; O6-C7-B8-O9 0°; C7-B8-O9-H22 0°; C7-B8-O10-B11 0°; hydrogen bond O12-H···N14 1.84 Å | 1.30
3: O1-C2-N3-C4 0°; C2-N3-C4-C5 0°; O6-C7-B8-O9 1°; C7-B8-O9-H22 0°; C7-B8-O10-B11 -179°; hydrogen bond O12-H···O9 2.01 Å | 3.65
4: O1-C2-N3-C4 0°; C2-N3-C4-C5 0°; O6-C7-B8-O9 -9°; C7-B8-O9-H22 179°; C7-B8-O10-B11 -26° | 5.09
5: O1-C2-N3-C4 0°; C2-N3-C4-C5 2°; O6-C7-B8-O9 176°; C7-B8-O9-H22 179°; C7-B8-O10-B11 -2° | 13.31

**CC(C)c1cc2cccc(CO)c2[nH]1**

1: C1-C2-C4-C5 -114°; C9-C10-C11-O12 136°; C10-C11-O12-H28 -58° | 0.00
2: C1-C2-C4-C5 -119°; C9-C10-C11-O12 -135°; C10-C11-O12-H28 58° | 0.17
3: C1-C2-C4-C5 -120°; C9-C10-C11-O12 142°; C10-C11-O12-H28 -180°; hydrogen bond N14-H···O12 2.23 Å | 1.68
4: C1-C2-C4-C5 -62°; C9-C10-C11-O12 180°; C10-C11-O12-H28 -179°; hydrogen bond N14-H···O12 2.10 Å | 3.36

**N#Cc1cccc(Cc2ccccc2)c1O**

1: C6-C7-C8-C9 1°; C7-C8-C9-C10 -90°; C7-C15-O16-H27 180° | 0.00
2: C6-C7-C8-C9 101°; C7-C8-C9-C10 -69°; C7-C15-O16-H27 180° | 0.41
3: C6-C7-C8-C9 -95°; C7-C8-C9-C10 -96°; C7-C15-O16-H27 180° | 0.46
4: C6-C7-C8-C9 -82°; C7-C8-C9-C10 -76°; C7-C15-O16-H27 178° | 0.54
5: C6-C7-C8-C9 -82°; C7-C8-C9-C10 -66°; C7-C15-O16-H27 178° | 0.58